# Acidities, computed (gas phase, 298.15 K, ±0.5 kcal/mol)

## C#CCC=CC=CC=O

ion formed: atom, deprotonation enthalpy (kcal/mol)
[C-]#CCC=CC=CC=O: C, 370.7

## N#CCC=CC=CC=O

N#C[CH-]C=CC=CC=O: C, 328.2

## O=CC=CC=CB(O)O

O=CC=CC=CB([O-])O: O, 344.1

## O=CC=CC=CS

O=CC=CC=C[S-]: S, 323.4